**Proton affinities, calculated (gas phase, 298.15 K, ±0.02 eV)**

CCc1c[nH]c2cc(C(=O)O)ccc12

| ion formed | atom | proton affinity (eV) |
| --- | --- | --- |
| CCc1c[nH]c2cc(C(O)=[OH+])ccc12 | O | 9.046 |

ONc1ccc(O)nc1

| ion formed | atom | proton affinity (eV) |
| --- | --- | --- |
| ONc1ccc(O)[nH+]c1 | N | 9.566 |
| O[NH2+]c1ccc(O)nc1 | N | 8.869 |

CSC(O)C(=O)OCCO

| ion formed | atom | proton affinity (eV) |
| --- | --- | --- |
| CSC(O)C(=[OH+])OCCO | O | 8.862 |
| C[SH+]C(O)C(=O)OCCO | S | 8.784 |
| CSC([OH2+])C(=O)OCCO | O | 8.452 |
| CSC(O)C(=O)[OH+]CCO | O | 8.150 |

NC=CB(O)O

| ion formed | atom | proton affinity (eV) |
| --- | --- | --- |
| [NH3+]C=CB(O)O | N | 9.198 |
| NC=CB(O)[OH2+] | O | 8.283 |

CC(C)(C)C1NC1Br

| ion formed | atom | proton affinity (eV) |
| --- | --- | --- |
| CC(C)(C)C1[NH2+]C1Br | N | 9.358 |

c1ccc(OC2CCC(C3CC3)C2)cc1

| ion formed | atom | proton affinity (eV) |
| --- | --- | --- |
| c1ccc([OH+]C2CCC(C3CC3)C2)cc1 | O | 8.567 |

CC(=O)OCOC(=N)Cc1ccc(C#N)cc1

| ion formed | atom | proton affinity (eV) |
| --- | --- | --- |
| CC(=O)OCOC(=[NH2+])Cc1ccc(C#N)cc1 | N | 9.830 |
| CC(=O)OCOC(=N)Cc1ccc(C#[NH+])cc1 | N | 8.611 |

CS(=O)(=O)CPc1ccncc1

| ion formed | atom | proton affinity (eV) |
| --- | --- | --- |
| CS(=O)(=O)CPc1cc[nH+]cc1 | N | 9.925 |
| CS(=O)(=O)C[PH2+]c1ccncc1 | P | 8.938 |
| CS(=O)(=[OH+])CPc1ccncc1 | O | 8.582 |

NN1CCN(C2CC2)CC1

| ion formed | atom | proton affinity (eV) |
| --- | --- | --- |
| NN1CC[NH+](C2CC2)CC1 | N | 9.914 |
| N[NH+]1CCN(C2CC2)CC1 | N | 9.800 |
| [NH3+]N1CCN(C2CC2)CC1 | N | 9.500 |